Electron affinities of radicals (calculated, isolated molecules, 298.15 K, ±0.4 kcal/mol)

radical,anion,electron affinity (kcal/mol)
C1CCC2OC[N]C2C1,C1CCC2OC[N-]C2C1,26.3
N#C[CH]OCC=O,N#C[CH-]OCC=O,38.1
N#CCO[CH]C=O,N#CCO[CH-]C=O,49.4